Isomers of C3H6N2O, computed (gas phase, 298.15 K, machine-learned potential, ±0.007 eV):

isomer: enthalpy above the lowest of these (eV)
C/N=N/CC=O: 0.000
C/N=N\CC=O: 0.353